Distorted molecules: calculated positions (Å) and forces (kcal/mol/Å, ±0.2); atoms in the order of the SMILES, hydrogens last

## C/N=C(\CN)CCC(=O)O

Energy above the relaxed shape: 11.8 kcal/mol

atom x y z Fx Fy Fz
C1 0.350 -2.342 -0.393 -0.2 0.3 -0.4
N2 -0.247 -1.039 -0.154 -1.0 0.2 1.0
C3 0.434 0.036 -0.225 3.8 3.8 3.2
C4 1.915 0.126 -0.540 0.5 0.2 0.1
N5 2.779 -0.075 0.623 0.0 -0.6 -1.1
C6 -0.233 1.353 0.080 45.2 37.1 43.3
C7 -1.592 1.293 0.779 3.6 3.0 3.1
C8 -2.765 1.000 -0.141 0.8 -1.0 -1.7
O9 -3.628 1.805 -0.368 -0.4 0.5 0.2
O10 -2.782 -0.220 -0.685 0.0 0.0 0.3
H11 -0.152 -2.805 -1.241 0.0 -0.1 -0.1
H12 1.422 -2.328 -0.585 0.1 0.1 -0.1
H13 0.156 -2.967 0.477 0.0 0.2 -0.1
H14 2.125 1.113 -0.948 -0.2 0.1 0.0
H15 2.190 -0.594 -1.307 0.1 -0.2 0.2
H16 2.621 0.649 1.312 -0.4 0.4 0.1
H17 2.568 -0.956 1.072 0.0 -0.2 0.2
H18 -0.303 1.924 -0.852 3.2 2.7 3.3
H19 0.596 2.033 0.837 -54.5 -45.5 -51.2
H20 -1.558 0.535 1.562 -0.1 0.0 0.1
H21 -1.801 2.257 1.236 -0.2 -0.9 -0.5
H22 -1.956 -0.689 -0.416 -0.2 0.0 0.0

## COc1ccc(C=C=CCF)cc1

Energy above the relaxed shape: 112.9 kcal/mol

atom x y z Fx Fy Fz
C1 -1.125 3.271 -3.274 99.6 6.0 315.9
O2 -1.159 1.942 -2.998 21.1 -73.6 -3.7
C3 -0.570 1.444 -1.823 -12.3 -7.5 -26.2
C4 -0.200 2.254 -0.823 78.5 -60.5 86.7
C5 0.575 1.504 0.444 -70.7 79.9 -90.7
C6 0.560 0.183 0.539 -28.7 -33.9 11.4
C7 0.974 -0.449 1.849 25.5 117.1 -25.0
C8 1.114 -1.697 1.898 50.1 -202.5 28.2
C9 1.324 -3.100 2.010 -144.8 150.0 82.1
C10 0.159 -3.856 2.914 8.7 73.5 -56.7
F11 -0.208 -4.791 1.981 -18.7 -31.6 12.5
C12 -0.073 -0.583 -0.538 45.2 54.3 40.1
C13 -0.469 -0.024 -1.669 -32.6 72.1 -21.6
H14 -1.826 3.738 -2.235 41.1 -9.8 -63.7
H15 -0.135 3.789 -3.102 -20.3 -18.2 -16.0
H16 -1.629 3.538 -3.972 -128.2 58.3 -205.3
H17 -0.131 3.306 -0.847 -4.4 19.1 -0.6
H18 0.825 2.165 1.232 11.8 9.1 14.2
H19 1.486 0.309 2.587 -29.2 -40.4 -26.7
H20 2.162 -3.616 1.847 71.6 -37.3 -23.4
H21 -0.789 -3.127 3.070 55.6 -37.5 -1.6
H22 0.558 -4.280 3.852 -8.0 -0.5 -13.8
H23 -0.132 -1.589 -0.449 -4.2 -69.3 9.2
H24 -1.000 -0.595 -2.370 -6.6 -16.8 -25.3